Tautomers, calculated (isolated molecules, 298.15 K, machine-learned potential, ±2 kJ/mol):

tautomer A	tautomer B	ΔH (A to B) (kJ/mol)	ΔG (A to B) (kJ/mol)
CS(=O)(=O)C1COC(C(=O)O)C1	CS(=O)(=O)C1COC(=C(O)O)C1	96	93
NCCc1cccc(O)c1	NCC=C1C=CCC(=O)C1	93	89
NCCc1cccc(O)c1	NCC=C1C=CC=C(O)C1	120	116
NCCc1cccc(O)c1	NCC=C1C=C(O)C=CC1	126	122
NCCc1cccc(O)c1	NCC=C1C=CCC(O)=C1	106	104
O=C(c1cccs1)C1CO1	OC(=C1CO1)c1cccs1	84	82
O=CCOCBr	OC=COCBr	25	24
CC(=O)Oc1cccc2cc[nH]c12	C=C(O)Oc1cccc2cc[nH]c12	101	103
O=C(CC1CC1)CC(O)C1CCC1	OC(=CC(O)C1CCC1)CC1CC1	43	46
O=C(CC1CC1)CC(O)C1CCC1	OC(=CC1CC1)CC(O)C1CCC1	41	43
COC(=O)c1cocc1OC(C)=O	C=C(O)Oc1cocc1C(=O)OC	102	107
CC(=O)c1ccnc(C(C)C)n1	C=C(O)c1ccnc(C(C)C)n1	30	33
CC(=O)c1ccnc(C(C)C)n1	C=C(C)C1=NC(C(=C)O)C=CN1	156	159
CC(=O)c1ccnc(C(C)C)n1	C=C(C)C1=NC=CC(C(C)=O)N1	114	113